## Calculated conformers (isolated molecules, atoms numbered as in the SMILES, hydrogens last, ±0.1 kcal/mol)

### NC(=O)[C@H]1CCC[C@]2(S(=O)(=O)c3cccnn3)C[C@H]12

conformer,shape,relative energy (kcal/mol)
1,H20-N1-C2-O3 -6°; N1-C2-C4-C5 -112°; C7-C8-S9-O10 176°; C8-S9-C12-C13 -135°; hydrogen bond N1-H···N17 2.02 Å,0.00
2,H20-N1-C2-O3 -170°; N1-C2-C4-C5 -108°; C7-C8-S9-O10 61°; C8-S9-C12-C13 138°; hydrogen bond N1-H···O10 2.23 Å,2.17
3,H20-N1-C2-O3 179°; N1-C2-C4-C5 73°; C7-C8-S9-O10 -171°; C8-S9-C12-C13 118°,2.59

### NC(=O)[C@H]1CCC[C@@]2(S(=O)(=O)c3cccnn3)C[C@H]12

conformer,shape,relative energy (kcal/mol)
1,H20-N1-C2-O3 -8°; N1-C2-C4-C5 145°; C7-C8-S9-O10 -157°; C8-S9-C12-C13 -117°; C2 on C4 equatorial; S9 on C8 axial; C18 on C8 equatorial; C18 on C19 equatorial,0.00
2,H20-N1-C2-O3 -5°; N1-C2-C4-C5 132°; C7-C8-S9-O10 -154°; C8-S9-C12-C13 127°; C2 on C4 equatorial; S9 on C8 axial; C18 on C8 equatorial; C18 on C19 equatorial,0.02
3,H20-N1-C2-O3 -175°; N1-C2-C4-C5 102°; C7-C8-S9-O10 -15°; C8-S9-C12-C13 134°,0.36
4,H20-N1-C2-O3 -175°; N1-C2-C4-C5 109°; C7-C8-S9-O10 -19°; C8-S9-C12-C13 -116°,0.45

### NC(=O)[C@H]1CCC[C@@]2(S(=O)(=O)c3cccnn3)C[C@@H]12

conformer,shape,relative energy (kcal/mol)
1,H20-N1-C2-O3 -5°; N1-C2-C4-C5 147°; C7-C8-S9-O10 48°; C8-S9-C12-C13 136°,0.00
2,H20-N1-C2-O3 -174°; N1-C2-C4-C5 147°; C7-C8-S9-O10 176°; C8-S9-C12-C13 -139°,1.32
3,H20-N1-C2-O3 -166°; N1-C2-C4-C5 174°; C7-C8-S9-O10 178°; C8-S9-C12-C13 -129°,1.35
4,H20-N1-C2-O3 166°; N1-C2-C4-C5 -49°; C7-C8-S9-O10 33°; C8-S9-C12-C13 -141°,2.56

### CC(=O)O[C@H]1C[C@H](S)OC1=O

conformer,shape,relative energy (kcal/mol)
1,C1-C2-O4-C5 178°; C2-O4-C5-C6 81°; C6-C7-S8-H19 -175°,0.00
2,C1-C2-O4-C5 173°; C2-O4-C5-C6 149°; C6-C7-S8-H19 -175°,0.18
3,C1-C2-O4-C5 -178°; C2-O4-C5-C6 -66°; C6-C7-S8-H19 171°,0.35
4,C1-C2-O4-C5 179°; C2-O4-C5-C6 84°; C6-C7-S8-H19 171°,0.90

19
CC(=O)O[C@H]1C[C@H](S)OC1=O conformer 1, 0.00 kcal/mol
C -0.3567 2.1066 2.6680
C -0.7513 1.2584 1.5005
O -1.8009 1.2936 0.9155
O 0.2517 0.4133 1.1621
C -0.0499 -0.4568 0.0865
C 0.0987 0.1563 -1.2930
C 0.5435 -1.0529 -2.1130
S -0.9203 -1.9168 -2.7402
O 1.2948 -1.8718 -1.2094
C 0.9769 -1.5812 0.0816
O 1.4579 -2.1457 1.0119
H 0.5244 2.6910 2.4116
H -0.0956 1.4691 3.5095
H -1.1784 2.7627 2.9297
H -1.0416 -0.8889 0.2233
H -0.8122 0.6171 -1.6625
H 0.8988 0.8960 -1.2700
H 1.2074 -0.8102 -2.9346
H -0.2472 -2.9399 -3.2776

19
CC(=O)O[C@H]1C[C@H](S)OC1=O conformer 2, 0.18 kcal/mol
C 2.1712 0.4233 -2.6414
C 0.8284 0.4556 -1.9840
O -0.1770 0.9189 -2.4444
O 0.8922 -0.1279 -0.7542
C -0.2755 -0.0313 0.0357
C -0.4487 -1.2282 0.9466
C -1.1786 -0.5970 2.1320
S -2.9643 -0.6435 1.8291
O -0.6875 0.7467 2.2111
C -0.1495 1.1257 1.0195
O 0.3515 2.1899 0.8370
H 2.0735 0.7334 -3.6751
H 2.8332 1.1064 -2.1121
H 2.5991 -0.5738 -2.5772
H -1.1446 0.1477 -0.5969
H 0.5308 -1.5815 1.2665
H -1.0002 -2.0500 0.4989
H -0.9562 -1.0629 3.0849
H -3.2976 0.0483 2.9239

19
CC(=O)O[C@H]1C[C@H](S)OC1=O conformer 3, 0.35 kcal/mol
C 0.1030 -2.1049 -2.3785
C -0.0892 -1.1503 -1.2443
O -1.0727 -0.4880 -1.0303
O 1.0018 -1.1007 -0.4536
C 0.8920 -0.2511 0.6873
C 0.7652 1.2396 0.4057
C -0.6099 1.6206 0.9679
S -0.4892 3.1552 1.8901
O -1.0223 0.5375 1.8171
C -0.3339 -0.5890 1.5409
O -0.6283 -1.6659 1.9608
H 0.3320 -3.0926 -1.9853
H -0.7993 -2.1364 -2.9775
H 0.9471 -1.7839 -2.9855
H 1.7781 -0.4873 1.2687
H 1.5519 1.7837 0.9263
H 0.8341 1.4671 -0.6538
H -1.3568 1.7104 0.1869
H -1.8036 3.3359 2.0570

19
CC(=O)O[C@H]1C[C@H](S)OC1=O conformer 4, 0.90 kcal/mol
C 1.7945 2.6251 0.3667
C 0.7906 1.8424 -0.4199
O 0.5944 1.9196 -1.6026
O 0.1032 0.9949 0.3860
C -0.9037 0.2273 -0.2836
C -0.3340 -1.0160 -0.9306
C -0.3139 -2.0081 0.2293
S -0.5189 -3.6826 -0.3705
O -1.4080 -1.6185 1.0814
C -1.7749 -0.3351 0.8373
O -2.6425 0.2221 1.4350
H 2.5401 1.9468 0.7769
H 2.2711 3.3508 -0.2818
H 1.3038 3.1211 1.2006
H -1.4721 0.8650 -0.9523
H 0.6439 -0.8608 -1.3753
H -1.0208 -1.3666 -1.7025
H 0.5989 -1.9364 0.8158
H -0.2519 -4.2911 0.7899

### CC(=O)O[C@H]1C[C@@H](S)OC1=O

conformer,shape,relative energy (kcal/mol)
1,C1-C2-O4-C5 -174°; C2-O4-C5-C6 -67°; C6-C7-S8-H19 52°,0.00
2,C1-C2-O4-C5 178°; C2-O4-C5-C6 83°; C6-C7-S8-H19 -170°,0.06
3,C1-C2-O4-C5 173°; C2-O4-C5-C6 149°; C6-C7-S8-H19 -169°,0.19
4,C1-C2-O4-C5 178°; C2-O4-C5-C6 84°; C6-C7-S8-H19 49°,0.45
5,C1-C2-O4-C5 179°; C2-O4-C5-C6 81°; C6-C7-S8-H19 -179°,0.59

19
CC(=O)O[C@H]1C[C@@H](S)OC1=O conformer 1, 0.00 kcal/mol
C -1.4010 2.5294 -0.9562
C -0.6073 1.3366 -0.5325
O 0.4559 0.9959 -0.9874
O -1.2180 0.6673 0.4670
C -0.4723 -0.4126 1.0194
C -0.2369 -1.6023 0.1008
C 1.2635 -1.9180 0.2578
S 2.1884 -2.0061 -1.2806
O 1.8185 -0.9227 1.1367
C 0.9211 0.0263 1.4631
O 1.1944 1.0200 2.0637
H -2.4590 2.2882 -1.0084
H -1.0350 2.8847 -1.9124
H -1.2690 3.3076 -0.2060
H -1.0278 -0.6859 1.9132
H -0.4706 -1.3482 -0.9270
H -0.8381 -2.4613 0.3863
H 1.4269 -2.8795 0.7385
H 1.7662 -0.8193 -1.7360

19
CC(=O)O[C@H]1C[C@@H](S)OC1=O conformer 2, 0.06 kcal/mol
C 1.7474 -2.1340 2.0452
C 0.7634 -1.7524 0.9853
O -0.1598 -2.4170 0.5954
O 1.0435 -0.5219 0.4929
C 0.1835 -0.0922 -0.5444
C -1.1280 0.5109 -0.0833
C -1.4036 1.5207 -1.1924
S -2.3436 2.9100 -0.5646
O -0.1084 1.9363 -1.6701
C 0.8518 1.0556 -1.2878
O 2.0071 1.1972 -1.5376
H 1.4899 -3.1090 2.4416
H 1.7391 -1.3887 2.8374
H 2.7481 -2.1507 1.6192
H 0.0141 -0.9105 -1.2466
H -1.9283 -0.2123 0.0324
H -0.9656 1.0312 0.8623
H -1.9330 1.0719 -2.0302
H -2.6176 3.4549 -1.7547

19
CC(=O)O[C@H]1C[C@@H](S)OC1=O conformer 3, 0.19 kcal/mol
C 0.3118 0.8397 3.3507
C 0.8325 0.1987 2.1045
O 1.9334 -0.2488 1.9421
O -0.1327 0.1822 1.1435
C 0.2792 -0.2524 -0.1352
C -0.8328 -0.9375 -0.8973
C -0.4510 -0.6167 -2.3399
S -1.9090 -0.5534 -3.3772
O 0.2144 0.6616 -2.2908
C 0.6106 0.9410 -1.0225
O 1.1229 1.9672 -0.7020
H 1.0360 0.7173 4.1476
H -0.6437 0.4016 3.6281
H 0.1499 1.8981 3.1558
H 1.1727 -0.8718 -0.0481
H -0.9053 -2.0061 -0.7205
H -1.7832 -0.4637 -0.6475
H 0.2542 -1.3390 -2.7456
H -1.2600 -0.5181 -4.5458

19
CC(=O)O[C@H]1C[C@@H](S)OC1=O conformer 4, 0.45 kcal/mol
C -0.3870 3.1294 -1.1440
C 0.3839 1.9243 -0.7070
O 1.5251 1.9064 -0.3289
O -0.3802 0.8085 -0.7916
C 0.2852 -0.3884 -0.4375
C 0.3290 -0.6899 1.0472
C 0.3617 -2.2129 1.0409
S -0.2515 -3.0203 2.5138
O -0.3956 -2.6037 -0.1254
C -0.4939 -1.5686 -0.9995
O -1.0927 -1.6342 -2.0266
H -0.7209 2.9927 -2.1701
H 0.2433 4.0071 -1.0648
H -1.2721 3.2428 -0.5219
H 1.2884 -0.3942 -0.8680
H -0.5945 -0.3389 1.5096
H 1.1794 -0.2562 1.5627
H 1.3782 -2.5890 0.9180
H -1.3860 -2.3147 2.5932

### CCC(=O)N[C@H]1CCC[C@H](C)[C@H]2CCCCC[C@H]21

conformer,shape,relative energy (kcal/mol)
1,C1-C2-C3-O4 1°; C2-C3-N5-C6 179°; C3-N5-C6-C7 125°,0.00
2,C1-C2-C3-O4 -10°; C2-C3-N5-C6 -177°; C3-N5-C6-C7 88°,0.11
3,C1-C2-C3-O4 140°; C2-C3-N5-C6 -175°; C3-N5-C6-C7 83°,0.72
4,C1-C2-C3-O4 -40°; C2-C3-N5-C6 177°; C3-N5-C6-C7 155°,1.70
5,C1-C2-C3-O4 -20°; C2-C3-N5-C6 177°; C3-N5-C6-C7 157°,1.75